Computed heats of reaction (isolated molecules, 298.15 K, from a machine-learned potential, ±2 kJ/mol):

| reaction | type | heat of reaction (kJ/mol) | ΔG (kJ/mol) |
| --- | --- | --- | --- |
| CC(=O)C=CN(C)C + C → CC + CN(C)C=CC=O | exchange of groups with methane | 34 | 33 |
| CC(=O)C=CN(C)C + CO → COC(C)(O)C=CN(C)C | addition of methanol to the carbonyl group | -10 | 48 |
| CC(=O)C=CN(C)C + O → CC(=O)C(O)CN(C)C | addition of water to the C=C bond | -3 | 48 |
| CC(=O)C=CN(C)C + C → C=CN(C)C + CC(C)=O | exchange of groups with methane | 41 | 34 |